# Conformers, calculated (isolated molecules, atoms numbered as in the SMILES, hydrogens last, machine-learned potential, ±0.4 kJ/mol)

## Cc1c(CN/C=C/C(C)(C)C)cnc(N)c1Br

conformer	shape	energy above the lowest (kJ/mol)
1	C2-C3-C4-N5 -70°; C3-C4-N5-C6 -176°; C4-N5-C6-C7 -12°; C6-C7-C8-C9 120°; N13-C14-N15-H36 159°	0.00
2	C2-C3-C4-N5 171°; C3-C4-N5-C6 -81°; C4-N5-C6-C7 16°; C6-C7-C8-C9 123°; N13-C14-N15-H36 157°	6.85
3	C2-C3-C4-N5 -58°; C3-C4-N5-C6 -78°; C4-N5-C6-C7 12°; C6-C7-C8-C9 -116°; N13-C14-N15-H36 -18°	7.03
4	C2-C3-C4-N5 -67°; C3-C4-N5-C6 -64°; C4-N5-C6-C7 -140°; C6-C7-C8-C9 -124°; N13-C14-N15-H36 -17°	7.67

## Cc1c(CN/C=C\C(C)(C)C)cnc(N)c1Br

conformer	shape	energy above the lowest (kJ/mol)
1	C2-C3-C4-N5 -69°; C3-C4-N5-C6 176°; C4-N5-C6-C7 153°; C6-C7-C8-C9 178°; N13-C14-N15-H36 -159°	0.00
2	C2-C3-C4-N5 -74°; C3-C4-N5-C6 -69°; C4-N5-C6-C7 144°; C6-C7-C8-C9 179°; N13-C14-N15-H36 159°	1.59
3	C2-C3-C4-N5 -70°; C3-C4-N5-C6 178°; C4-N5-C6-C7 151°; C6-C7-C8-C9 -9°; N13-C14-N15-H36 -159°	2.29
4	C2-C3-C4-N5 -67°; C3-C4-N5-C6 -64°; C4-N5-C6-C7 -152°; C6-C7-C8-C9 -178°; N13-C14-N15-H36 17°	3.05

## Cc1c(CNC=O)cccc1P(C)C

conformer	shape	energy above the lowest (kJ/mol)
1	C2-C3-C4-N5 67°; C3-C4-N5-C6 -127°; C4-N5-C6-O7 -2°; C10-C11-P12-C13 8°	0.00
2	C2-C3-C4-N5 -79°; C3-C4-N5-C6 133°; C4-N5-C6-O7 0°; C10-C11-P12-C13 106°	0.99
3	C2-C3-C4-N5 -73°; C3-C4-N5-C6 -84°; C4-N5-C6-O7 -5°; C10-C11-P12-C13 -105°	4.68
4	C2-C3-C4-N5 77°; C3-C4-N5-C6 -136°; C4-N5-C6-O7 0°; C10-C11-P12-C13 -56°	6.11